Bond dissociation enthalpy by substituent, calculated (isolated molecules, 298.15 K, ±0.5 kcal/mol)

substituent: molecule; product; bond dissociation enthalpy (kcal/mol)
H: CS(=O)(=O)CO[SiH3]; CS(=O)(=O)C[O] + [SiH3]; 115.0
cyano: CS(=O)(=O)CO[SiH2]C#N; CS(=O)(=O)C[O] + N#C[SiH2]; 117.0
methylsulfinyl: CS(=O)[SiH2]OCS(C)(=O)=O; CS(=O)[SiH2] + CS(=O)(=O)C[O]; 117.2
vinyl: C=C[SiH2]OCS(C)(=O)=O; C=C[SiH2] + CS(=O)(=O)C[O]; 117.3
4-pyridyl: CS(=O)(=O)CO[SiH2]c1ccncc1; CS(=O)(=O)C[O] + [SiH2]c1ccncc1; 117.3
fluoromethyl: CS(=O)(=O)CO[SiH2]CF; CS(=O)(=O)C[O] + FC[SiH2]; 118.8
chloro: CS(=O)(=O)CO[SiH2]Cl; CS(=O)(=O)C[O] + [SiH2]Cl; 119.6
carboxymethyl: CS(=O)(=O)CO[SiH2]CC(=O)O; CS(=O)(=O)C[O] + O=C(O)C[SiH2]; 120.8

vinyl: C=CCNC(=O)C(N)C#N; [CH2]C=C + N#CC(N)C([NH])=O; 83.9
ethynyl: C#CCNC(=O)C(N)C#N; C#C[CH2] + N#CC(N)C([NH])=O; 85.1
phenyl: N#CC(N)C(=O)NCc1ccccc1; N#CC(N)C([NH])=O + [CH2]c1ccccc1; 86.8
cyano: N#CCNC(=O)C(N)C#N; [CH2]C#N + N#CC(N)C([NH])=O; 87.3
formyl: N#CC(N)C(=O)NCC=O; N#CC(N)C([NH])=O + [CH2]C=O; 92.0
methylthio: CSCNC(=O)C(N)C#N; [CH2]SC + N#CC(N)C([NH])=O; 92.0
mercapto: N#CC(N)C(=O)NCS; N#CC(N)C([NH])=O + [CH2]S; 93.0
dimethylamino: CN(C)CNC(=O)C(N)C#N; [CH2]N(C)C + N#CC(N)C([NH])=O; 93.6
acetyl: CC(=O)CNC(=O)C(N)C#N; [CH2]C(C)=O + N#CC(N)C([NH])=O; 94.2
carboxy: N#CC(N)C(=O)NCC(=O)O; N#CC(N)C([NH])=O + [CH2]C(=O)O; 94.4
methoxycarbonyl: COC(=O)CNC(=O)C(N)C#N; [CH2]C(=O)OC + N#CC(N)C([NH])=O; 94.9
amino: N#CC(N)C(=O)NCN; N#CC(N)C([NH])=O + [CH2]N; 95.2
acetamido: CC(=O)NCNC(=O)C(N)C#N; [CH2]NC(C)=O + N#CC(N)C([NH])=O; 96.5
cyclopropyl: N#CC(N)C(=O)NCC1CC1; N#CC(N)C([NH])=O + [CH2]C1CC1; 96.8
carbamoyl: N#CC(N)C(=O)NCC(N)=O; N#CC(N)C([NH])=O + [CH2]C(N)=O; 96.8
chloro: N#CC(N)C(=O)NCCl; N#CC(N)C([NH])=O + [CH2]Cl; 96.9
H: CNC(=O)C(N)C#N; [CH3] + N#CC(N)C([NH])=O; 97.8
bromo: N#CC(N)C(=O)NCBr; N#CC(N)C([NH])=O + [CH2]Br; 98.0
cyclobutyl: N#CC(N)C(=O)NCC1CCC1; N#CC(N)C([NH])=O + [CH2]C1CCC1; 98.6
methyl: CCNC(=O)C(N)C#N; [CH2]C + N#CC(N)C([NH])=O; 98.8
methoxy: COCNC(=O)C(N)C#N; [CH2]OC + N#CC(N)C([NH])=O; 98.8
nitro: N#CC(N)C(=O)NC[N+](=O)[O-]; N#CC(N)C([NH])=O + [CH2][N+](=O)[O-]; 98.8
ethyl: CCCNC(=O)C(N)C#N; [CH2]CC + N#CC(N)C([NH])=O; 99.3
trifluoromethyl: N#CC(N)C(=O)NCC(F)(F)F; N#CC(N)C([NH])=O + [CH2]C(F)(F)F; 99.4
isopropyl: CC(C)CNC(=O)C(N)C#N; [CH2]C(C)C + N#CC(N)C([NH])=O; 99.9
hydroxy: N#CC(N)C(=O)NCO; N#CC(N)C([NH])=O + [CH2]O; 100.4
hydroxymethyl: N#CC(N)C(=O)NCCO; N#CC(N)C([NH])=O + [CH2]CO; 100.7
tert-butyl: CC(C)(C)CNC(=O)C(N)C#N; [CH2]C(C)(C)C + N#CC(N)C([NH])=O; 100.7
benzyl: N#CC(N)C(=O)NCCc1ccccc1; N#CC(N)C([NH])=O + [CH2]Cc1ccccc1; 100.8
aminomethyl: N#CC(N)C(=O)NCCN; N#CC(N)C([NH])=O + [CH2]CN; 100.9
acetoxy: CC(=O)OCNC(=O)C(N)C#N; [CH2]OC(C)=O + N#CC(N)C([NH])=O; 101.5
methylsulfonyl: CS(=O)(=O)CNC(=O)C(N)C#N; [CH2]S(C)(=O)=O + N#CC(N)C([NH])=O; 101.7
fluoro: N#CC(N)C(=O)NCF; N#CC(N)C([NH])=O + [CH2]F; 103.0